**Computed bonds broken and formed (isolated molecules, 298.15 K, bond dissociation enthalpies in kJ/mol, from a machine-learned potential, ±3 kJ/mol)**

COC(Cl)(Cc1ccc(Cl)cc1)OC + hydrogen chloride, Cl -> chlorine, ClCl + COC(Cl)(Cc1ccccc1)OC
Broken: Cl-C in COC(Cl)(Cc1ccc(Cl)cc1)OC 406, Cl-H in hydrogen chloride, Cl 431
Formed: Cl-Cl in chlorine, ClCl 242, C-H in COC(Cl)(Cc1ccccc1)OC 472
ΔH = 837 - 714 = 123 kJ/mol

O=C(Br)C(=O)c1cccs1 + chlorine, ClCl -> hydrogen chloride, Cl + O=C(Br)C(=O)c1sccc1Cl
Broken: H-C in O=C(Br)C(=O)c1cccs1 485, Cl-Cl in chlorine, ClCl 242
Formed: H-Cl in hydrogen chloride, Cl 431, C-Cl in O=C(Br)C(=O)c1sccc1Cl 399
ΔH = 727 - 830 = -103 kJ/mol

CC(=O)Nc1cc(F)ccn1 + chlorine, ClCl -> O=C(CCl)Nc1cc(F)ccn1 + hydrogen chloride, Cl
Broken: C-H in CC(=O)Nc1cc(F)ccn1 410, Cl-Cl in chlorine, ClCl 242
Formed: C-Cl in O=C(CCl)Nc1cc(F)ccn1 330, H-Cl in hydrogen chloride, Cl 431
ΔH = 652 - 761 = -109 kJ/mol

CSCNC(=O)c1cccc(OC(C)=O)c1 + chlorine, ClCl -> CC(=O)OCl + CSCNC(=O)c1cccc(Cl)c1
Broken: O-C in CSCNC(=O)c1cccc(OC(C)=O)c1 420, Cl-Cl in chlorine, ClCl 242
Formed: O-Cl in CC(=O)OCl 197, C-Cl in CSCNC(=O)c1cccc(Cl)c1 404
ΔH = 662 - 601 = 61 kJ/mol

COC(=O)c1ccc2ccccc2n1 + chlorine, ClCl -> O=C(OCCl)c1ccc2ccccc2n1 + hydrogen chloride, Cl
Broken: C-H in COC(=O)c1ccc2ccccc2n1 415, Cl-Cl in chlorine, ClCl 242
Formed: C-Cl in O=C(OCCl)c1ccc2ccccc2n1 343, H-Cl in hydrogen chloride, Cl 431
ΔH = 657 - 774 = -117 kJ/mol